Conformers, computed (gas phase, atoms numbered as in the SMILES, hydrogens last, machine-learned potential, ±0.4 kJ/mol)

**C[Si](C)(C)/C=C/[C@H]1CC[C@@H](C(F)(F)F)C1**

conformer	shape	energy above the lowest (kJ/mol)
1	C1-Si2-C5-C6 -118°; C5-C6-C7-C8 125°; C9-C10-C11-F12 56°	0.0
2	C1-Si2-C5-C6 122°; C5-C6-C7-C8 -122°; C9-C10-C11-F12 56°	3.1
3	C1-Si2-C5-C6 -118°; C5-C6-C7-C8 6°; C9-C10-C11-F12 56°	3.4
4	C1-Si2-C5-C6 -115°; C5-C6-C7-C8 6°; C9-C10-C11-F12 -64°	3.5
5	C1-Si2-C5-C6 119°; C5-C6-C7-C8 12°; C9-C10-C11-F12 -57°	6.4

**C[Si](C)(C)/C=C\[C@H]1CC[C@H](C(F)(F)F)C1**

conformer	shape	energy above the lowest (kJ/mol)
1	C1-Si2-C5-C6 58°; C5-C6-C7-C8 128°; C9-C10-C11-F12 -63°	0.0
2	C1-Si2-C5-C6 -61°; C5-C6-C7-C8 121°; C9-C10-C11-F12 57°	0.1
3	C1-Si2-C5-C6 175°; C5-C6-C7-C8 134°; C9-C10-C11-F12 -177°	7.2

**C[Si](C)(C)/C=C\[C@H]1CC[C@@H](C(F)(F)F)C1**

conformer	shape	energy above the lowest (kJ/mol)
1	C1-Si2-C5-C6 -63°; C5-C6-C7-C8 125°; C9-C10-C11-F12 176°	0.0
2	C1-Si2-C5-C6 -60°; C5-C6-C7-C8 119°; C9-C10-C11-F12 -65°	0.0
3	C1-Si2-C5-C6 -11°; C5-C6-C7-C8 127°; C9-C10-C11-F12 -63°	4.2